## Computed bond dissociation enthalpies (gas phase, 298.15 K, some bonds left out, ±2 kJ/mol)

### Nc1ccc(C2C=C2)cc1

bond	radicals formed	bond dissociation enthalpy (kJ/mol)
N-H	[NH]c1ccc(C2C=C2)cc1 + hydrogen atom ([H])	361
C-H	Nc1ccc([C]2C=C2)cc1 + hydrogen atom ([H])	383
C-H	Nc1ccc(C2[C]=C2)cc1 + hydrogen atom ([H])	428
C-C	Nc1cc[c]cc1 + [CH]1C=C1	432
C-N	amino radical ([NH2]) + [c]1ccc(C2C=C2)cc1	434
C-H	Nc1c[c]c(C2C=C2)cc1 + hydrogen atom ([H])	460
C-H	Nc1[c]cc(C2C=C2)cc1 + hydrogen atom ([H])	472

### COC(=O)C(N)C(=O)OCBr

bond	radicals formed	bond dissociation enthalpy (kJ/mol)
C-Br	[CH2]OC(=O)C(N)C(=O)OC + bromine atom ([Br])	286
C-C	CO[C]=O + N[CH]C(=O)OCBr	293
C-C	COC(=O)[CH]N + O=[C]OCBr	303
C-H	COC(=O)[C](N)C(=O)OCBr + hydrogen atom ([H])	313
C-N	COC(=O)[CH]C(=O)OCBr + amino radical ([NH2])	344
C-O	methyl radical ([CH3]) + NC(C([O])=O)C(=O)OCBr	377
C-O	COC(=O)C(N)[C]=O + [O]CBr	400
C-H	[CH2]OC(=O)C(N)C(=O)OCBr + hydrogen atom ([H])	420
C-H	COC(=O)C(N)C(=O)O[CH]Br + hydrogen atom ([H])	425
C-O	methoxy radical (C[O]) + NC([C]=O)C(=O)OCBr	425
N-H	COC(=O)C([NH])C(=O)OCBr + hydrogen atom ([H])	430

### NC(=O)C(OC(F)(F)F)C(=O)c1cccnn1

bond	radicals formed	bond dissociation enthalpy (kJ/mol)
C-C	N[C]=O + O=C([CH]OC(F)(F)F)c1cccnn1	311
C-C	NC(=O)[CH]OC(F)(F)F + O=[C]c1cccnn1	329
C-O	NC(=O)[CH]C(=O)c1cccnn1 + [O]C(F)(F)F	350
C-H	NC(=O)[C](OC(F)(F)F)C(=O)c1cccnn1 + hydrogen atom ([H])	388
C-C	NC(=O)C([C]=O)OC(F)(F)F + [c]1cccnn1	407
C-O	NC(=O)C([O])C(=O)c1cccnn1 + F[C](F)F	424
C-N	amino radical ([NH2]) + O=[C]C(OC(F)(F)F)C(=O)c1cccnn1	428
C-H	NC(=O)C(OC(F)(F)F)C(=O)c1cc[c]nn1 + hydrogen atom ([H])	459
C-H	NC(=O)C(OC(F)(F)F)C(=O)c1c[c]cnn1 + hydrogen atom ([H])	469
C-H	NC(=O)C(OC(F)(F)F)C(=O)c1[c]ccnn1 + hydrogen atom ([H])	476
N-H	[NH]C(=O)C(OC(F)(F)F)C(=O)c1cccnn1 + hydrogen atom ([H])	485
C-F	NC(=O)C(O[C](F)F)C(=O)c1cccnn1 + fluorine atom ([F])	536

### CSCOP(=O)(O)O

bond	radicals formed	bond dissociation enthalpy (kJ/mol)
C-S	C[S] + [CH2]OP(=O)(O)O	309
C-S	methyl radical ([CH3]) + O=P(O)(O)OC[S]	310
C-O	[CH2]SC + [O]P(=O)(O)O	358
C-H	CS[CH]OP(=O)(O)O + hydrogen atom ([H])	398
C-H	[CH2]SCOP(=O)(O)O + hydrogen atom ([H])	404
O-H	CSCOP([O])(=O)O + hydrogen atom ([H])	434
O-P	CSC[O] + O=[P](O)O	463
O-P	CSCO[P](=O)O + hydroxyl radical ([OH])	516

### CC(C)CCC(C)C(C)(C)C

bond	radicals formed	bond dissociation enthalpy (kJ/mol)
C-C	C[CH]CCC(C)C + tert-butyl radical (C[C](C)C)	341
C-C	C[C](C)C(C)CCC(C)C + methyl radical ([CH3])	353
C-C	[CH2]CC(C)C + C[CH]C(C)(C)C	355
C-C	CC(C)CC[CH]C(C)(C)C + methyl radical ([CH3])	359
C-C	isopropyl radical (C[CH]C) + [CH2]CC(C)C(C)(C)C	361
C-C	[CH2]C(C)C + [CH2]C(C)C(C)(C)C	365
C-C	methyl radical ([CH3]) + C[CH]CCC(C)C(C)(C)C	368
C-H	C[C](CCC(C)C)C(C)(C)C + hydrogen atom ([H])	402
C-H	C[C](C)CCC(C)C(C)(C)C + hydrogen atom ([H])	404
C-H	CC(C)C[CH]C(C)C(C)(C)C + hydrogen atom ([H])	407
C-H	CC(C)[CH]CC(C)C(C)(C)C + hydrogen atom ([H])	411
C-H	[CH2]C(CCC(C)C)C(C)(C)C + hydrogen atom ([H])	419
C-H	[CH2]C(C)(C)C(C)CCC(C)C + hydrogen atom ([H])	423
C-H	[CH2]C(C)CCC(C)C(C)(C)C + hydrogen atom ([H])	425

### CS(=O)(=O)CC(CO)c1ccncc1

bond	radicals formed	bond dissociation enthalpy (kJ/mol)
C-S	methyl radical ([CH3]) + O=[S](=O)CC(CO)c1ccncc1	303
C-S	C[S](=O)=O + [CH2]C(CO)c1ccncc1	308
C-C	CS(=O)(=O)C[CH]c1ccncc1 + [CH2]O	319
C-C	[CH2]S(C)(=O)=O + OC[CH]c1ccncc1	352
C-H	CS(=O)(=O)C[C](CO)c1ccncc1 + hydrogen atom ([H])	362
C-H	CS(=O)(=O)CC([CH]O)c1ccncc1 + hydrogen atom ([H])	399
C-O	[CH2]C(CS(C)(=O)=O)c1ccncc1 + hydroxyl radical ([OH])	404
C-C	CS(=O)(=O)C[CH]CO + [c]1ccncc1	417
C-H	CS(=O)(=O)[CH]C(CO)c1ccncc1 + hydrogen atom ([H])	422
C-H	[CH2]S(=O)(=O)CC(CO)c1ccncc1 + hydrogen atom ([H])	439
C-H	CS(=O)(=O)CC(CO)c1c[c]ncc1 + hydrogen atom ([H])	448
O-H	CS(=O)(=O)CC(C[O])c1ccncc1 + hydrogen atom ([H])	449
C-H	CS(=O)(=O)CC(CO)c1[c]cncc1 + hydrogen atom ([H])	473

### O=C(NC1CS1)c1ccccc1

bond	radicals formed	bond dissociation enthalpy (kJ/mol)
C-N	[NH]C(=O)c1ccccc1 + [CH]1CS1	399
C-H	O=C(N[C]1CS1)c1ccccc1 + hydrogen atom ([H])	409
C-H	O=C(NC1[CH]S1)c1ccccc1 + hydrogen atom ([H])	423
C-C	O=[C]NC1CS1 + phenyl radical ([c]1ccccc1)	424
C-H	O=C(NC1CS1)c1[c]cccc1 + hydrogen atom ([H])	463
C-H	O=C(NC1CS1)c1c[c]ccc1 + hydrogen atom ([H])	472
C-H	O=C(NC1CS1)c1cc[c]cc1 + hydrogen atom ([H])	472

### CC(C)(C)c1csc(C(N)=O)n1

bond	radicals formed	bond dissociation enthalpy (kJ/mol)
C-C	methyl radical ([CH3]) + C[C](C)c1csc(C(N)=O)n1	323
C-C	CC(C)(C)c1cs[c]n1 + N[C]=O	429
C-H	[CH2]C(C)(C)c1csc(C(N)=O)n1 + hydrogen atom ([H])	430
C-N	CC(C)(C)c1csc([C]=O)n1 + amino radical ([NH2])	433
C-C	tert-butyl radical (C[C](C)C) + NC(=O)c1n[c]cs1	437
N-H	CC(C)(C)c1csc(C([NH])=O)n1 + hydrogen atom ([H])	485
C-H	CC(C)(C)c1[c]sc(C(N)=O)n1 + hydrogen atom ([H])	494